# Conformers, calculated (isolated molecules, atoms numbered as in the SMILES, hydrogens last, ±0.4 kJ/mol)

## NC(=O)[C@@H]1[C@H](O)CCC[C@@H]1[N+](=O)[O-]

| conformer | shape | ΔE (kJ/mol) |
| --- | --- | --- |
| 1 | H14-N1-C2-O3 -9°; N1-C2-C4-C5 -6°; C4-C5-O6-H18 -40°; C9-C10-N11-O12 -100°; C2 on C4 equatorial; O6 on C5 axial; N11 on C10 axial; hydrogen bond N1-H···O6 2.04 Å; hydrogen bond O6-H···O12 1.85 Å | 0.0 |
| 2 | H14-N1-C2-O3 1°; N1-C2-C4-C5 -162°; C4-C5-O6-H18 -67°; C9-C10-N11-O12 -1°; C2 on C4 axial; O6 on C5 equatorial; N11 on C10 equatorial; hydrogen bond N1-H···O13 2.23 Å; hydrogen bond O6-H···O3 2.14 Å | 1.2 |
| 3 | H14-N1-C2-O3 -3°; N1-C2-C4-C5 141°; C4-C5-O6-H18 -46°; C9-C10-N11-O12 158°; C2 on C4 axial; O6 on C5 equatorial; N11 on C10 equatorial; hydrogen bond N1-H···O13 1.97 Å; hydrogen bond O6-H···O3 1.84 Å | 6.5 |

## NC(=O)[C@@H]1[C@H](O)CCC[C@H]1[N+](=O)[O-]

| conformer | shape | ΔE (kJ/mol) |
| --- | --- | --- |
| 1 | H14-N1-C2-O3 7°; N1-C2-C4-C5 -150°; C4-C5-O6-H18 55°; C9-C10-N11-O12 -99°; C2 on C4 equatorial; O6 on C5 axial; N11 on C10 equatorial; hydrogen bond N1-H···O13 2.22 Å; hydrogen bond O6-H···O3 1.90 Å | 0.0 |
| 2 | H14-N1-C2-O3 -1°; N1-C2-C4-C5 -44°; C4-C5-O6-H18 176°; C9-C10-N11-O12 -15°; C2 on C4 axial; O6 on C5 equatorial; N11 on C10 axial; hydrogen bond N1-H···O6 1.96 Å | 17.1 |
| 3 | H14-N1-C2-O3 5°; N1-C2-C4-C5 -152°; C4-C5-O6-H18 58°; C9-C10-N11-O12 107°; hydrogen bond N1-H···O12 2.25 Å; hydrogen bond O6-H···O3 2.00 Å | 21.2 |
| 4 | H14-N1-C2-O3 10°; N1-C2-C4-C5 -69°; C4-C5-O6-H18 173°; C9-C10-N11-O12 -81°; C2 on C4 equatorial; O6 on C5 axial; N11 on C10 equatorial | 26.4 |

## NC(=O)[C@@H]1[C@@H](O[C@@H]2CCCCCOC2)CC[C@@H]1S[C@@H]1CCCN1

| conformer | shape | ΔE (kJ/mol) |
| --- | --- | --- |
| 1 | H24-N1-C2-O3 166°; N1-C2-C4-C5 -28°; C4-C5-O6-C7 -171°; C5-O6-C7-C8 -143°; C16-C17-S18-C19 127°; hydrogen bond N1-H···O6 2.11 Å; hydrogen bond N23-H···O3 2.03 Å | 0.0 |
| 2 | H24-N1-C2-O3 11°; N1-C2-C4-C5 -154°; C4-C5-O6-C7 -82°; C5-O6-C7-C8 -87°; C16-C17-S18-C19 -38° | 13.0 |
| 3 | H24-N1-C2-O3 11°; N1-C2-C4-C5 -152°; C4-C5-O6-C7 -102°; C5-O6-C7-C8 -167°; C16-C17-S18-C19 -40° | 25.3 |
| 4 | H24-N1-C2-O3 165°; N1-C2-C4-C5 -36°; C4-C5-O6-C7 -147°; C5-O6-C7-C8 -62°; C16-C17-S18-C19 -96°; hydrogen bond N1-H···O6 2.16 Å | 26.4 |

## NC(=O)[C@@H]1[C@@H](O[C@H]2CCCCCOC2)CC[C@H]1S[C@@H]1CCCN1

| conformer | shape | ΔE (kJ/mol) |
| --- | --- | --- |
| 1 | H24-N1-C2-O3 6°; N1-C2-C4-C5 -156°; C4-C5-O6-C7 -67°; C5-O6-C7-C8 112°; C16-C17-S18-C19 -168°; hydrogen bond N1-H···N23 2.02 Å | 0.0 |
| 2 | H24-N1-C2-O3 173°; N1-C2-C4-C5 -180°; C4-C5-O6-C7 -78°; C5-O6-C7-C8 154°; C16-C17-S18-C19 73° | 9.1 |
| 3 | H24-N1-C2-O3 157°; N1-C2-C4-C5 -86°; C4-C5-O6-C7 -65°; C5-O6-C7-C8 112°; C16-C17-S18-C19 -166° | 9.7 |
| 4 | H24-N1-C2-O3 10°; N1-C2-C4-C5 -174°; C4-C5-O6-C7 -79°; C5-O6-C7-C8 151°; C16-C17-S18-C19 59° | 11.3 |
| 5 | H24-N1-C2-O3 5°; N1-C2-C4-C5 -155°; C4-C5-O6-C7 -67°; C5-O6-C7-C8 168°; C16-C17-S18-C19 -167°; hydrogen bond N1-H···N23 2.03 Å | 16.9 |

## NC(=O)[C@@H]1[C@H](S(=O)(=O)N[C@@](N)(NO)C(N)=O)CC[C@@]2(Br)NCC[C@@H]12

| conformer | shape | ΔE (kJ/mol) |
| --- | --- | --- |
| 1 | H25-N1-C2-O3 -162°; N1-C2-C4-C5 -107°; C4-C5-S6-O7 -42°; C5-S6-N9-C10 70°; S6-N9-C10-N11 26°; C2 on C4 equatorial; S6 on C5 axial; Br20 on C19 equatorial; N21 on C19 axial; C23 on C24 equatorial; hydrogen bond N9-H···O3 2.03 Å; hydrogen bond N11-H···O16 2.21 Å; hydrogen bond N11-H···O8 2.06 Å; hydrogen bond O13-H···N11 2.05 Å | 0.0 |
| 2 | H25-N1-C2-O3 13°; N1-C2-C4-C5 110°; C4-C5-S6-O7 5°; C5-S6-N9-C10 -67°; S6-N9-C10-N11 -142°; C2 on C4 equatorial; S6 on C5 axial; Br20 on C19 equatorial; N21 on C19 axial; C23 on C24 equatorial; hydrogen bond N11-H···O16 2.16 Å; hydrogen bond N12-H···O7 2.27 Å; hydrogen bond O13-H···N11 2.07 Å; hydrogen bond N15-H···O3 1.98 Å | 16.4 |
| 3 | H25-N1-C2-O3 -15°; N1-C2-C4-C5 -95°; C4-C5-S6-O7 -83°; C5-S6-N9-C10 -75°; S6-N9-C10-N11 33°; hydrogen bond O13-H···O16 2.04 Å; hydrogen bond N15-H···O8 1.90 Å | 23.2 |
| 4 | H25-N1-C2-O3 160°; N1-C2-C4-C5 98°; C4-C5-S6-O7 83°; C5-S6-N9-C10 175°; S6-N9-C10-N11 -65°; C2 on C4 equatorial; S6 on C5 axial; Br20 on C19 equatorial; N21 on C19 axial; C23 on C24 equatorial; hydrogen bond N11-H···O13 2.24 Å; hydrogen bond O13-H···O7 1.91 Å | 29.5 |

## NC(=O)[C@@H]1[C@H]2CCN[C@]2(Br)CC[C@H]1S(=O)(=O)N[C@@](N)(NO)C(N)=O

| conformer | shape | ΔE (kJ/mol) |
| --- | --- | --- |
| 1 | H25-N1-C2-O3 13°; N1-C2-C4-C5 -107°; C12-C13-S14-O15 176°; C13-S14-N17-C18 -73°; S14-N17-C18-N19 21°; C2 on C4 equatorial; C6 on C5 equatorial; N8 on C9 equatorial; Br10 on C9 axial; S14 on C13 equatorial; hydrogen bond N19-H···O15 2.22 Å; hydrogen bond O21-H···N19 2.05 Å | 0.0 |
| 2 | H25-N1-C2-O3 13°; N1-C2-C4-C5 -108°; C12-C13-S14-O15 42°; C13-S14-N17-C18 -82°; S14-N17-C18-N19 35°; C2 on C4 equatorial; C6 on C5 equatorial; N8 on C9 equatorial; Br10 on C9 axial; S14 on C13 equatorial; hydrogen bond O21-H···O24 1.98 Å; hydrogen bond N23-H···O16 1.93 Å | 2.7 |
| 3 | H25-N1-C2-O3 161°; N1-C2-C4-C5 -103°; C12-C13-S14-O15 33°; C13-S14-N17-C18 -101°; S14-N17-C18-N19 60°; C2 on C4 equatorial; C6 on C5 equatorial; N8 on C9 equatorial; Br10 on C9 axial; S14 on C13 equatorial; hydrogen bond N19-H···O3 2.26 Å | 7.6 |
| 4 | H25-N1-C2-O3 166°; N1-C2-C4-C5 -109°; C12-C13-S14-O15 -170°; C13-S14-N17-C18 133°; S14-N17-C18-N19 68°; hydrogen bond N1-H···O24 2.00 Å | 23.7 |